## Computed isomers (gas phase, 298.15 K)

### C11H20O3 (±0.6 kcal/mol)

isomer,ΔH relative to the lowest isomer listed (kcal/mol)
COC(=O)[C@@H]1C[C@@H](O)CC[C@H]1C(C)C,8.7
CC[C@@H]1CC[C@H](OC(C)=O)[C@H](OC)C1,14.5
CC(C)(C)[C@@H]1C[C@H](O)CC[C@@H]1C(=O)O,0.0

### C9H15Br (±0.2 kcal/mol)

isomer,ΔH relative to the lowest isomer listed (kcal/mol)
C=C[C@@H](CC)C[C@@H](Br)C=C,0.6
C=C[C@@H](CC)C[C@H](Br)C=C,0.0

### C8H14N4O3 (±0.2 kcal/mol)

isomer,ΔH relative to the lowest isomer listed (kcal/mol)
O=C(O)[C@@]12OCN[C@@H]1NC[C@H]1NCN[C@@H]12,4.8
O=C(O)[C@@]12OCN[C@H]1NC[C@@H]1NCN[C@@H]12,7.8
O=C(O)[C@@]12OCN[C@@H]1NC[C@H]1NCN[C@H]12,0.0
O=C(O)[C@@]12OCN[C@@H]1NC[C@@H]1NCN[C@H]12,0.2

### C8H8O5 (±0.6 kcal/mol)

isomer,ΔH relative to the lowest isomer listed (kcal/mol)
CC(=O)Oc1ccc(CC(=O)O)o1,10.5
O=C(O)C[C@@H](C(=O)O)c1ccco1,0.0
COC(=O)c1ccc(CC(=O)O)o1,9.7
COC(=O)c1cocc1OC(C)=O,23.1
O=C(O)CC(=O)OCc1ccco1,11.9
O=C(O)COC(=O)Cc1ccco1,12.4

### C14H16F3N (±0.8 kcal/mol)

isomer,ΔH relative to the lowest isomer listed (kcal/mol)
CCC[C@@](C)(CC(F)(F)F)c1cccc(C#N)c1,0.0
C/N=C(\CC1CCC1)c1ccc(C(F)(F)F)cc1,29.8
C/N=C(\Cc1ccc(C(F)(F)F)cc1)C1CCC1,30.1

### C12H13NO3 (±0.3 kcal/mol)

isomer,ΔH relative to the lowest isomer listed (kcal/mol)
C=C[C@@H](O/C=C\c1ccncc1)OC(C)=O,0.0
C=C[C@@H](O/C=C/c1ccncc1)OC(C)=O,0.7

### C7H13NO4S (±0.2 kcal/mol)

isomer,ΔH relative to the lowest isomer listed (kcal/mol)
CO/C(CCC(=O)O)=N\C[S@@](C)=O,2.8
CO/C(CCC(=O)O)=N/C[S@@](C)=O,0.0

### C15H16N4O2 (±0.9 kcal/mol)

isomer,ΔH relative to the lowest isomer listed (kcal/mol)
N#Cc1cc([N+](=O)[O-])cnc1/C=N/[C@@H]1CC[C@H]2CCC[C@H]21,55.7
CC(C)(C)c1ncc(C(=O)O[C@@H]2Cc3cncnc32)cn1,0.0